**Vibrations (calculated, gas phase, harmonic)**

CO[C@@H]1[C@@H]2CC[C@@H](C(F)F)[C@H]2[C@H]1N(C)CO, C11H19F2NO2:

Harmonic vibrations (cm^-1): 50, 65, 81, 106, 116, 121, 141, 157, 169, 195, 230, 257, 266, 281, 321, 326, 352, 393, 407, 419, 445, 473, 566, 585, 612, 653, 731, 774, 809, 844, 873, 888, 932, 950, 988, 994, 1021, 1022, 1047, 1065, 1079, 1088, 1108, 1117, 1136, 1146, 1156, 1172, 1182, 1187, 1201, 1219, 1228, 1240, 1244, 1262, 1276, 1282, 1294, 1314, 1316, 1325, 1333, 1352, 1372, 1395, 1404, 1406, 1419, 1436, 1463, 1466, 1481, 1496, 1500, 1506, 1514, 1517, 1519, 1527, 2965, 2980, 2992, 3004, 3027, 3044, 3051, 3057, 3066, 3075, 3082, 3084, 3102, 3107, 3118, 3130, 3144, 3145, 3830
Zero-point energy: 8.208 eV
Entropy at 298.15 K (vibrations below 60 cm^-1 counted as 60): 530.6 J/(mol K)
Rotational constants (GHz): 0.625, 0.471, 0.294

CO[C@@H]1[C@H]2CCC[C@@H]2[C@H](C(N)=O)[C@H]1OCc1nnn[nH]1, C12H19N5O3:

Harmonic vibrations (cm^-1): 22, 34, 49, 68, 83, 90, 95, 114, 133, 147, 166, 169, 182, 225, 239, 264, 294, 302, 336, 346, 386, 469, 481, 523, 540, 575, 595, 627, 653, 677, 692, 724, 739, 765, 809, 842, 855, 879, 903, 960, 974, 989, 1000, 1007, 1011, 1032, 1050, 1062, 1073, 1092, 1099, 1112, 1113, 1120, 1129, 1158, 1164, 1180, 1186, 1190, 1211, 1222, 1242, 1254, 1268, 1274, 1274, 1288, 1299, 1310, 1319, 1329, 1334, 1365, 1366, 1374, 1384, 1414, 1420, 1434, 1448, 1480, 1488, 1492, 1501, 1502, 1503, 1517, 1522, 1606, 1628, 1758, 2985, 2999, 3019, 3028, 3031, 3042, 3045, 3053, 3070, 3075, 3092, 3097, 3106, 3120, 3123, 3150, 3405, 3608, 3752
Zero-point energy: 8.890 eV
Entropy at 298.15 K (vibrations below 60 cm^-1 counted as 60): 593.0 J/(mol K)
Rotational constants (GHz): 0.562, 0.236, 0.185